# Electron affinities of radicals (calculated, gas phase, 298.15 K, machine-learned potential, ±0.03 eV)

radical	anion	electron affinity (eV)
Cc1nc(N=CC2CCNCC([N]N)CN2)cc2ccccc12	Cc1nc(N=CC2CCNCC([N-]N)CN2)cc2ccccc12	0.228
Cc1nc(N=CC2CCNCC(N[NH])CN2)cc2ccccc12	Cc1nc(N=CC2CCNCC(N[NH-])CN2)cc2ccccc12	0.322
Cc1nc(N=CC2CC[N]CC(NN)CN2)cc2ccccc12	Cc1nc(N=CC2CC[N-]CC(NN)CN2)cc2ccccc12	1.003
CC(=O)O[C](O)C(=O)OCc1ccccc1	CC(=O)O[C-](O)C(=O)OCc1ccccc1	1.495
C[C](C#N)NC(=O)c1ccccc1	C[C-](C#N)NC(=O)c1ccccc1	1.643
COC(=O)N1CCC(OC)[CH]C1=O	COC(=O)N1CCC(OC)[CH-]C1=O	2.267
[CH2]C(=O)OC(O)C(=O)OCc1ccccc1	[CH2-]C(=O)OC(O)C(=O)OCc1ccccc1	2.501
CC(C#N)[N]C(=O)c1ccccc1	CC(C#N)[N-]C(=O)c1ccccc1	3.594